# Calculated electron affinities of radicals (isolated molecules, 298.15 K, ±0.03 eV)

| radical | anion | electron affinity (eV) |
| --- | --- | --- |
| NC[N]S(=O)(=O)c1cccc(CN)c1 | NC[N-]S(=O)(=O)c1cccc(CN)c1 | 3.312 |
| [NH]Cc1cccc(S(=O)(=O)NCN)c1 | [NH-]Cc1cccc(S(=O)(=O)NCN)c1 | 1.795 |
| NC[N]S(=O)(=O)c1cccc(CO)c1 | NC[N-]S(=O)(=O)c1cccc(CO)c1 | 3.394 |
| NCNS(=O)(=O)c1cccc(C[O])c1 | NCNS(=O)(=O)c1cccc(C[O-])c1 | 2.672 |